## Reaction thermochemistry, calculated (isolated molecules, 298.15 K, ±2 kJ/mol)

reaction: ΔH (kJ/mol)
- C=CC=CC(=C)C1CO1 + hydrogen, [H][H] → C=CCCC(=C)C1CO1: -84.2
- COC1C=C1 + chlorine, ClCl → COC1(Cl)C=C1 + hydrogen chloride, Cl: -137.6
- NCCN=CCS + chlorine, ClCl → NCC(Cl)N=CCS + hydrogen chloride, Cl: -130.3